Geometry and vibrations, calculated (gas phase, Å, at the energy minimum)

CO/C=C\c1cccc(CO)c1, C10H12O2:

24
CO/C=C\c1cccc(CO)c1
C 3.4824 -1.8276 -0.3328
O 2.1541 -1.3292 -0.2973
C 1.3143 -1.9523 -1.1601
C 0.0232 -1.6303 -1.3193
C -0.7615 -0.5932 -0.6552
C -2.1078 -0.4546 -1.0082
C -2.9088 0.5157 -0.4178
C -2.3789 1.3689 0.5392
C -1.0378 1.2494 0.9090
C -0.4541 2.1893 1.9275
O -0.5260 3.5498 1.5165
C -0.2410 0.2784 0.3147
H 4.0534 -1.2473 0.3838
H 3.9146 -1.7040 -1.3264
H 3.5078 -2.8810 -0.0517
H 1.7536 -2.7569 -1.7389
H -0.5028 -2.2311 -2.0492
H -2.5274 -1.1156 -1.7555
H -3.9473 0.6018 -0.7052
H -2.9932 2.1321 0.9979
H 0.5786 1.9016 2.1415
H -1.0159 2.1431 2.8592
H -0.1751 3.6001 0.6248
H 0.7956 0.1927 0.6035

Harmonic vibrations (cm^-1): 20, 28, 57, 106, 142, 163, 192, 228, 295, 306, 342, 397, 407, 476, 527, 564, 656, 711, 736, 753, 772, 819, 916, 923, 929, 934, 987, 994, 1014, 1023, 1068, 1112, 1148, 1184, 1185, 1193, 1206, 1222, 1269, 1303, 1328, 1350, 1363, 1423, 1444, 1479, 1491, 1506, 1513, 1516, 1525, 1630, 1652, 1708, 3026, 3028, 3096, 3098, 3155, 3162, 3172, 3184, 3187, 3200, 3219, 3832
Zero-point energy: 125.2 kcal/mol
Entropy at 298.15 K (vibrations below 60 cm^-1 counted as 60): 458.3 J/(mol K)
Rotational constants (GHz): 1.370, 0.560, 0.408

CSc1ccc(N(N)C(N)=O)c(CO)c1C[N+](=O)[O-], C10H14N4O4S:

33
CSc1ccc(N(N)C(N)=O)c(CO)c1C[N+](=O)[O-]
C -0.5652 -0.9003 -4.1771
S -0.7419 -2.1956 -2.9237
C -0.0747 -1.3468 -1.5144
C 1.2976 -1.4251 -1.2761
C 1.8517 -0.7802 -0.1854
C 1.0483 -0.0213 0.6625
N 1.6665 0.6505 1.7572
N 2.7577 1.5064 1.5309
C 1.3630 0.3080 3.0598
N 2.1515 0.8760 4.0041
O 0.4540 -0.4681 3.3213
C -0.3240 0.0915 0.4319
C -1.2062 0.9354 1.3200
O -2.0100 0.1438 2.1731
C -0.8886 -0.6139 -0.6423
C -2.3732 -0.5920 -0.8432
N -2.7925 0.4389 -1.8587
O -2.0837 1.4254 -2.0015
O -3.8324 0.2306 -2.4574
H -0.9413 -1.3271 -5.1040
H -1.1466 -0.0183 -3.9235
H 0.4820 -0.6358 -4.2993
H 1.9148 -2.0142 -1.9392
H 2.9098 -0.8790 0.0184
H 2.4605 2.2413 0.9014
H 3.5104 0.9975 1.0828
H 1.8411 0.7799 4.9513
H 2.7842 1.6071 3.7403
H -0.5935 1.6350 1.8904
H -1.8818 1.5261 0.7036
H -1.3849 -0.3102 2.7556
H -2.9025 -0.3342 0.0706
H -2.7501 -1.5315 -1.2293

Harmonic vibrations (cm^-1): 18, 34, 45, 52, 66, 78, 87, 113, 133, 138, 151, 197, 204, 230, 254, 279, 284, 310, 342, 363, 380, 392, 406, 439, 478, 526, 548, 565, 588, 594, 624, 640, 647, 657, 701, 720, 739, 770, 821, 839, 871, 905, 923, 941, 973, 979, 985, 997, 1012, 1066, 1091, 1123, 1166, 1206, 1216, 1228, 1255, 1266, 1304, 1330, 1332, 1348, 1360, 1384, 1405, 1444, 1452, 1466, 1472, 1485, 1490, 1503, 1536, 1592, 1608, 1617, 1629, 1700, 1744, 3052, 3053, 3105, 3112, 3147, 3156, 3178, 3182, 3203, 3475, 3561, 3617, 3711, 3758
Zero-point energy: 160.3 kcal/mol
Entropy at 298.15 K (vibrations below 60 cm^-1 counted as 60): 604.3 J/(mol K)
Rotational constants (GHz): 0.608, 0.228, 0.191

CC[C@]1(C(F)(F)F)C[C@@H](Cl)[C@H](C)CN1, C9H15ClF3N:

29
CC[C@]1(C(F)(F)F)C[C@@H](Cl)[C@H](C)CN1
C 1.2276 1.0384 -2.4156
C 1.3617 0.7520 -0.9252
C 0.1328 1.0779 -0.0477
C -0.1008 2.5910 -0.0131
F 1.0301 3.2516 0.2705
F -0.5370 3.0482 -1.1983
F -1.0053 2.9571 0.8930
C 0.3823 0.6116 1.3950
C 0.3318 -0.9031 1.5109
Cl 0.5485 -1.3356 3.2415
C -0.9715 -1.4686 0.9687
C -1.0113 -2.9873 1.0020
C -1.1394 -0.9620 -0.4606
N -1.1230 0.4932 -0.5009
H 2.0887 0.6332 -2.9438
H 1.1760 2.1031 -2.6265
H 0.3392 0.5673 -2.8373
H 1.5769 -0.3087 -0.7963
H 2.2224 1.2844 -0.5196
H -0.3929 1.0212 2.0404
H 1.3465 0.9805 1.7432
H 1.1747 -1.3718 1.0041
H -1.7872 -1.0577 1.5688
H -1.9448 -3.3536 0.5756
H -0.1879 -3.4069 0.4207
H -0.9305 -3.3603 2.0199
H -2.1031 -1.2943 -0.8459
H -0.3633 -1.4217 -1.0914
H -1.3411 0.8209 -1.4320

Harmonic vibrations (cm^-1): 41, 64, 91, 101, 160, 187, 212, 228, 240, 275, 284, 289, 315, 340, 346, 371, 402, 436, 490, 523, 552, 585, 610, 656, 747, 768, 780, 815, 854, 920, 935, 940, 988, 998, 1062, 1070, 1088, 1112, 1138, 1155, 1159, 1172, 1198, 1227, 1235, 1246, 1269, 1297, 1309, 1325, 1329, 1361, 1376, 1386, 1399, 1417, 1421, 1428, 1489, 1494, 1498, 1507, 1511, 1513, 1515, 1521, 2948, 3034, 3047, 3049, 3060, 3072, 3081, 3085, 3100, 3106, 3115, 3130, 3137, 3144, 3546
Zero-point energy: 150.7 kcal/mol
Entropy at 298.15 K (vibrations below 60 cm^-1 counted as 60): 492.0 J/(mol K)
Rotational constants (GHz): 0.949, 0.402, 0.353

CC[C@]1(C(F)(F)F)C[C@@H](Cl)[C@@H](C)CN1, C9H15ClF3N:

29
CC[C@]1(C(F)(F)F)C[C@@H](Cl)[C@@H](C)CN1
C -2.6233 0.5780 -1.2718
C -2.1431 1.1131 0.0701
C -0.7392 0.6307 0.5029
C -0.5092 1.2337 1.9027
F -1.5011 0.8720 2.7384
F 0.6218 0.8344 2.4823
F -0.4918 2.5733 1.8779
C 0.3048 1.1321 -0.5116
C 1.6059 0.3478 -0.6559
Cl 2.8490 0.8658 0.5401
C 1.3635 -1.1554 -0.6036
C 2.6364 -1.9792 -0.6945
C 0.5425 -1.5037 0.6246
N -0.7475 -0.8208 0.5562
H -3.6712 0.8386 -1.4109
H -2.5287 -0.5046 -1.3103
H -2.0756 1.0004 -2.1124
H -2.8488 0.8016 0.8405
H -2.1485 2.2040 0.0658
H -0.1696 1.0667 -1.4901
H 0.5167 2.1847 -0.3315
H 2.0552 0.6105 -1.6116
H 0.7363 -1.3694 -1.4762
H 2.3939 -3.0351 -0.8089
H 3.2435 -1.8603 0.2010
H 3.2396 -1.6744 -1.5498
H 1.1224 -1.2719 1.5242
H 0.3387 -2.5746 0.6274
H -1.3725 -1.1380 1.2849

Harmonic vibrations (cm^-1): 28, 65, 70, 122, 174, 178, 198, 219, 233, 238, 272, 295, 313, 324, 340, 380, 438, 464, 487, 551, 568, 588, 599, 647, 686, 742, 786, 795, 829, 907, 934, 956, 990, 1005, 1034, 1084, 1086, 1106, 1124, 1141, 1157, 1184, 1188, 1222, 1232, 1258, 1271, 1297, 1315, 1318, 1352, 1364, 1377, 1388, 1398, 1417, 1418, 1422, 1474, 1491, 1501, 1508, 1510, 1517, 1520, 1522, 3010, 3021, 3041, 3051, 3053, 3071, 3084, 3090, 3097, 3114, 3119, 3125, 3128, 3140, 3541
Zero-point energy: 150.5 kcal/mol
Entropy at 298.15 K (vibrations below 60 cm^-1 counted as 60): 493.0 J/(mol K)
Rotational constants (GHz): 0.836, 0.519, 0.425

C[C@H]1c2[nH]c([N+](=O)[O-])c(C(=O)O)c2[C@](N)(C#N)C[C@H]1CN, C12H15N5O4:

36
C[C@H]1c2[nH]c([N+](=O)[O-])c(C(=O)O)c2[C@](N)(C#N)C[C@H]1CN
C 2.3012 1.0125 0.8537
C 0.7853 1.1583 0.7014
C 0.3124 0.6070 -0.6016
N 0.5373 1.2175 -1.7891
C -0.0454 0.5030 -2.7864
N 0.1223 1.0215 -4.0977
O -0.3465 0.4077 -5.0610
O 0.7445 2.0702 -4.2063
C -0.6851 -0.6142 -2.2428
C -1.5553 -1.6547 -2.8679
O -2.1412 -2.4516 -2.1763
O -1.6838 -1.6787 -4.1837
C -0.4237 -0.5412 -0.8426
C -0.8213 -1.4608 0.2944
N -0.4680 -2.8453 0.0194
C -2.2698 -1.2665 0.5763
N -3.3752 -1.0937 0.8725
C -0.0497 -1.0440 1.5609
C -0.0280 0.4584 1.8031
C 0.4796 0.7753 3.2022
N 0.5382 2.2205 3.4068
H 2.6379 1.5465 1.7393
H 2.8151 1.4371 -0.0086
H 2.5983 -0.0329 0.9298
H 0.5519 2.2246 0.7313
H 1.0407 2.0731 -1.9574
H -1.1797 -0.9515 -4.5996
H -0.6132 -3.3953 0.8572
H -1.0783 -3.2097 -0.7019
H 0.9646 -1.4290 1.4420
H -0.4994 -1.5585 2.4123
H -1.0581 0.8277 1.7329
H 1.4869 0.3741 3.3267
H -0.1605 0.2557 3.9235
H -0.3987 2.6028 3.4394
H 0.9645 2.4343 4.2979

Harmonic vibrations (cm^-1): 41, 51, 72, 80, 89, 102, 128, 144, 147, 207, 213, 221, 223, 244, 260, 272, 296, 311, 326, 343, 366, 377, 384, 418, 429, 447, 511, 532, 549, 586, 608, 614, 634, 646, 693, 728, 750, 762, 780, 790, 819, 824, 837, 867, 902, 939, 980, 994, 1010, 1029, 1056, 1062, 1097, 1104, 1130, 1132, 1173, 1174, 1208, 1223, 1266, 1275, 1298, 1307, 1328, 1332, 1354, 1360, 1390, 1401, 1403, 1413, 1429, 1438, 1463, 1490, 1500, 1511, 1524, 1529, 1534, 1569, 1597, 1654, 1663, 1798, 2271, 2997, 3007, 3042, 3046, 3056, 3071, 3096, 3114, 3139, 3464, 3493, 3503, 3580, 3588, 3634
Zero-point energy: 178.5 kcal/mol
Entropy at 298.15 K (vibrations below 60 cm^-1 counted as 60): 590.3 J/(mol K)
Rotational constants (GHz): 0.468, 0.247, 0.180

C[C@H]1c2[nH]c([N+](=O)[O-])c(C(=O)O)c2[C@](N)(C#N)C[C@@H]1CN, C12H15N5O4:

36
C[C@H]1c2[nH]c([N+](=O)[O-])c(C(=O)O)c2[C@](N)(C#N)C[C@@H]1CN
C 2.8498 0.0916 0.0258
C 1.4695 0.7324 -0.1165
C 0.5355 -0.1828 -0.8426
N 0.8871 -0.9125 -1.9302
C -0.1669 -1.6744 -2.3251
N 0.0369 -2.4863 -3.4703
O -0.9115 -3.1262 -3.9326
O 1.1616 -2.4956 -3.9553
C -1.2417 -1.4599 -1.4634
C -2.5755 -2.1214 -1.3497
O -3.2051 -2.0264 -0.3254
O -3.0425 -2.8069 -2.3814
C -0.7783 -0.4883 -0.5331
C -1.4920 0.2074 0.6022
N -1.6354 -0.6920 1.7404
C -2.7872 0.7510 0.1169
N -3.7721 1.2502 -0.2290
C -0.6482 1.4222 1.0269
C 0.8219 1.0773 1.2314
C 1.5335 2.2333 1.9267
N 1.0026 2.4085 3.2761
H 3.5372 0.7555 0.5435
H 2.7775 -0.8391 0.5887
H 3.2958 -0.1309 -0.9440
H 1.5664 1.6601 -0.6945
H 1.7777 -0.9410 -2.3978
H -2.3618 -2.8868 -3.0760
H -2.0904 -0.1966 2.4983
H -2.2448 -1.4552 1.4678
H -1.0616 1.8270 1.9496
H -0.7336 2.1974 0.2606
H 0.8813 0.1907 1.8718
H 2.6152 2.0688 1.9104
H 1.3410 3.1523 1.3677
H 1.3634 3.2546 3.6939
H 1.2948 1.6419 3.8683

Harmonic vibrations (cm^-1): 36, 54, 66, 86, 91, 99, 119, 132, 142, 189, 199, 214, 224, 236, 249, 256, 298, 304, 319, 344, 358, 383, 400, 424, 429, 433, 494, 515, 540, 573, 601, 602, 622, 647, 681, 732, 748, 761, 770, 783, 811, 827, 846, 872, 914, 928, 953, 1001, 1016, 1040, 1049, 1083, 1100, 1107, 1118, 1136, 1158, 1186, 1211, 1222, 1261, 1278, 1298, 1315, 1325, 1331, 1342, 1360, 1388, 1391, 1408, 1420, 1427, 1432, 1455, 1493, 1499, 1512, 1522, 1524, 1538, 1571, 1599, 1661, 1663, 1799, 2274, 2994, 3005, 3025, 3039, 3040, 3059, 3109, 3111, 3138, 3484, 3508, 3514, 3570, 3596, 3641
Zero-point energy: 178.2 kcal/mol
Entropy at 298.15 K (vibrations below 60 cm^-1 counted as 60): 595.4 J/(mol K)
Rotational constants (GHz): 0.478, 0.246, 0.176